Proton affinities, computed (gas phase, 298.15 K, ±2 kJ/mol)

O=C=CC=CC1CCC1

ion formed: atom, proton affinity (kJ/mol)
[OH+]=C=CC=CC1CCC1: O, 692

C=CC1CCCC1C=O

C=CC1CCCC1C=[OH+]: O, 826

CC(C)(C)CNCS

CC(C)(C)C[NH2+]CS: N, 932